**Bond lengths and angles, calculated (gas phase, atoms numbered as in the SMILES, hydrogens last)**

**N#CC[C@H]1C[C@@H]1C(=O)O**

bond: length (Å)
N1#C2: 1.156
C2-C3: 1.462
C3-C4: 1.513
C4-C5: 1.485
C5-C6: 1.515
C6-C7: 1.476
C7=O8: 1.206
C7-O9: 1.346
C6-C4: 1.509

angle: value (degrees)
N1-C2-C3: 178.1
C2-C3-C4: 112.6
C3-C4-C5: 121.8
C3-C4-C6: 120.0
C5-C4-C6: 60.8
C4-C5-C6: 60.4
C5-C6-C7: 116.6
C5-C6-C4: 58.8
C7-C6-C4: 116.3
C6-C7-O8: 125.1
C6-C7-O9: 112.1
O8-C7-O9: 122.8

**N#CC[C@H]1C[C@@H]1C(F)(F)F**

bond: length (Å)
N1#C2: 1.156
C2-C3: 1.462
C3-C4: 1.514
C4-C5: 1.498
C5-C6: 1.502
C6-C7: 1.488
C7-F8: 1.337
C7-F9: 1.340
C7-F10: 1.341
C6-C4: 1.498

angle: value (degrees)
N1-C2-C3: 177.5
C2-C3-C4: 112.4
C3-C4-C5: 121.7
C3-C4-C6: 120.4
C5-C4-C6: 60.2
C4-C5-C6: 59.9
C5-C6-C7: 119.5
C5-C6-C4: 59.9
C7-C6-C4: 118.9
C6-C7-F8: 111.7
C6-C7-F9: 111.5
C6-C7-F10: 112.2
F8-C7-F9: 107.0
F8-C7-F10: 107.2

**N#CC[C@H]1C[C@@H]1C(N)=O**

bond: length (Å)
N1#C2: 1.156
C2-C3: 1.463
C3-C4: 1.513
C4-C5: 1.487
C5-C6: 1.513
C6-C7: 1.489
C7-N8: 1.359
C7=O9: 1.218
C6-C4: 1.506

angle: value (degrees)
N1-C2-C3: 177.8
C2-C3-C4: 112.5
C3-C4-C5: 121.7
C3-C4-C6: 120.3
C5-C4-C6: 60.7
C4-C5-C6: 60.3
C5-C6-C7: 116.8
C5-C6-C4: 59.0
C7-C6-C4: 116.3
C6-C7-N8: 115.2
C6-C7-O9: 122.3
N8-C7-O9: 122.5

**N#CC[C@H]1C[C@H]1C=O**

bond: length (Å)
N1#C2: 1.156
C2-C3: 1.464
C3-C4: 1.510
C4-C5: 1.484
C5-C6: 1.513
C6-C7: 1.479
C7=O8: 1.212
C6-C4: 1.525

angle: value (degrees)
N1-C2-C3: 178.0
C2-C3-C4: 111.2
C3-C4-C5: 120.3
C3-C4-C6: 120.5
C5-C4-C6: 60.3
C4-C5-C6: 61.2
C5-C6-C7: 118.2
C5-C6-C4: 58.5
C7-C6-C4: 119.2
C6-C7-O8: 124.0

**N#CC[C@H]1C[C@@H]1C=O**

bond: length (Å)
N1#C2: 1.156
C2-C3: 1.462
C3-C4: 1.513
C4-C5: 1.482
C5-C6: 1.520
C6-C7: 1.478
C7=O8: 1.211
C6-C4: 1.513

angle: value (degrees)
N1-C2-C3: 178.1
C2-C3-C4: 112.6
C3-C4-C5: 121.9
C3-C4-C6: 120.2
C5-C4-C6: 61.0
C4-C5-C6: 60.5
C5-C6-C7: 116.9
C5-C6-C4: 58.5
C7-C6-C4: 116.7
C6-C7-O8: 123.3

**N#CC[C@H]1C[C@@H]1CCO**

bond: length (Å)
N1#C2: 1.157
C2-C3: 1.466
C3-C4: 1.510
C4-C5: 1.501
C5-C6: 1.506
C6-C7: 1.504
C7-C8: 1.522
C8-O9: 1.418
C6-C4: 1.499

angle: value (degrees)
N1-C2-C3: 175.0
C2-C3-C4: 109.1
C3-C4-C5: 120.0
C3-C4-C6: 118.4
C5-C4-C6: 60.3
C4-C5-C6: 59.8
C5-C6-C7: 121.1
C5-C6-C4: 59.9
C7-C6-C4: 119.8
C6-C7-C8: 112.9
C7-C8-O9: 112.5